Geometry (calculated, gas phase, Å, at the energy minimum):

17
C4H9NO2S
O -0.22 0.62 -2.60
H 0.00 0.32 -3.49
N -0.13 -0.57 -1.85
H 1.62 -1.31 0.88
H -1.43 -1.56 0.83
C -0.50 -0.38 -0.64
C 0.64 -1.37 1.36
O -1.61 0.96 1.34
H 0.48 -0.48 1.97
H 1.06 1.53 0.72
C -0.47 -1.52 0.32
S -1.17 1.20 -0.06
C 0.41 2.06 0.03
H 0.19 3.06 0.39
H -0.34 -2.43 -0.26
H 0.84 2.10 -0.97
H 0.65 -2.24 2.02

Structure: CC/C(=N/O)[S@](C)=O

17
C4H9NO2S
O 2.44 -0.83 0.02
S -0.88 0.36 1.61
C 0.12 0.11 -1.04
H 0.21 2.27 -0.98
C 0.39 -0.09 0.42
C 0.68 1.45 -1.52
H 0.49 1.58 -2.58
C -1.80 -1.17 1.45
H -2.08 -1.31 0.41
H 1.76 1.49 -1.36
H -0.96 0.10 -1.19
H -1.19 -2.00 1.81
H -2.69 -1.06 2.06
N 1.47 -0.49 0.97
H 3.18 -1.09 0.57
H 0.57 -0.71 -1.59
O -1.70 1.41 0.95

Structure: CC/C(=N\O)[S@](C)=O